## Electron affinities of radicals, calculated (gas phase, 298.15 K, ±0.6 kcal/mol)

radical	anion	electron affinity (kcal/mol)
[CH2]S(=O)(=O)c1ccc2cccc(Cl)c2c1	[CH2-]S(=O)(=O)c1ccc2cccc(Cl)c2c1	58.8
[CH2]S(=O)(=O)c1ccc2cccc(S(C)(=O)=O)c2c1	[CH2-]S(=O)(=O)c1ccc2cccc(S(C)(=O)=O)c2c1	61.6
[CH2]S(=O)(=O)c1cccc2ccc(S(C)(=O)=O)cc12	[CH2-]S(=O)(=O)c1cccc2ccc(S(C)(=O)=O)cc12	63.5
[CH2]S(=O)(=O)c1ccc2cccc([N+](=O)[O-])c2c1	[CH2-]S(=O)(=O)c1ccc2cccc([N+](=O)[O-])c2c1	61.8
[CH2]S(=O)(=O)c1cccc2ccc(Br)cc12	[CH2-]S(=O)(=O)c1cccc2ccc(Br)cc12	60.0